## Conformers (calculated, isolated molecules, atoms numbered as in the SMILES, hydrogens last, machine-learned potential, ±0.4 kJ/mol)

### NC[C@@]12CCCN[C@H]1C[C@@H](S(=O)(=O)N[C@@H]1C[C@@H]3C[C@@H]3NCN1)OC2

{"conformer": "1", "shape": "H25-N1-C2-C3 155°; N1-C2-C3-C4 58°; C9-C10-S11-O12 -177°; C10-S11-N14-C15 96°; S11-N14-C15-C16 -161°", "energy_above_the_lowest_kj_per_mol": 0.00}
{"conformer": "2", "shape": "H25-N1-C2-C3 -84°; N1-C2-C3-C4 52°; C9-C10-S11-O12 60°; C10-S11-N14-C15 67°; S11-N14-C15-C16 -131°; C2 on C3 axial; C24 on C3 equatorial; C9 on C8 equatorial; C2 on C3 axial; C4 on C3 equatorial; N7 on C8 equatorial; S11 on C10 equatorial", "energy_above_the_lowest_kj_per_mol": 2.90}
{"conformer": "3", "shape": "H25-N1-C2-C3 -83°; N1-C2-C3-C4 53°; C9-C10-S11-O12 59°; C10-S11-N14-C15 -91°; S11-N14-C15-C16 -141°; C2 on C3 axial; C24 on C3 equatorial; C9 on C8 equatorial; C2 on C3 axial; C4 on C3 equatorial; N7 on C8 equatorial; S11 on C10 equatorial; hydrogen bond N22-H···O23 2.07 Å", "energy_above_the_lowest_kj_per_mol": 2.94}
{"conformer": "4", "shape": "H25-N1-C2-C3 62°; N1-C2-C3-C4 58°; C9-C10-S11-O12 66°; C10-S11-N14-C15 72°; S11-N14-C15-C16 -153°", "energy_above_the_lowest_kj_per_mol": 8.36}
{"conformer": "5", "shape": "H25-N1-C2-C3 -57°; N1-C2-C3-C4 54°; C9-C10-S11-O12 -77°; C10-S11-N14-C15 50°; S11-N14-C15-C16 147°; C2 on C3 axial; C24 on C3 equatorial; C9 on C8 equatorial; C2 on C3 axial; C4 on C3 equatorial; N7 on C8 equatorial; S11 on C10 equatorial", "energy_above_the_lowest_kj_per_mol": 10.87}

### NC[C@@]12CCCN[C@H]1C[C@@H](S(=O)(=O)N[C@@H]1C[C@@H]3C[C@H]3NCN1)OC2

{"conformer": "1", "shape": "H25-N1-C2-C3 179°; N1-C2-C3-C4 -164°; C9-C10-S11-O12 67°; C10-S11-N14-C15 -92°; S11-N14-C15-C16 -141°; C2 on C3 axial; C24 on C3 equatorial; C9 on C8 equatorial; C2 on C3 axial; C4 on C3 equatorial; N7 on C8 equatorial; S11 on C10 equatorial; hydrogen bond N22-H···O23 2.06 Å", "energy_above_the_lowest_kj_per_mol": 0.00}
{"conformer": "2", "shape": "H25-N1-C2-C3 84°; N1-C2-C3-C4 -76°; C9-C10-S11-O12 62°; C10-S11-N14-C15 69°; S11-N14-C15-C16 -108°; C2 on C3 axial; C24 on C3 equatorial; C9 on C8 equatorial; C2 on C3 axial; C4 on C3 equatorial; N7 on C8 equatorial; S11 on C10 equatorial; hydrogen bond N7-H···N1 2.23 Å", "energy_above_the_lowest_kj_per_mol": 1.15}
{"conformer": "3", "shape": "H25-N1-C2-C3 83°; N1-C2-C3-C4 65°; C9-C10-S11-O12 -174°; C10-S11-N14-C15 103°; S11-N14-C15-C16 -160°; C2 on C3 axial; C24 on C3 equatorial; C9 on C8 equatorial; C2 on C3 axial; C4 on C3 equatorial; N7 on C8 equatorial; S11 on C10 equatorial", "energy_above_the_lowest_kj_per_mol": 3.20}
{"conformer": "4", "shape": "H25-N1-C2-C3 -61°; N1-C2-C3-C4 -167°; C9-C10-S11-O12 -65°; C10-S11-N14-C15 67°; S11-N14-C15-C16 -111°; hydrogen bond N1-H···O13 2.26 Å", "energy_above_the_lowest_kj_per_mol": 18.32}
{"conformer": "5", "shape": "H25-N1-C2-C3 71°; N1-C2-C3-C4 -68°; C9-C10-S11-O12 64°; C10-S11-N14-C15 -87°; S11-N14-C15-C16 -135°; hydrogen bond N22-H···O23 2.11 Å", "energy_above_the_lowest_kj_per_mol": 21.19}

### NC[C@@]12CCCS[C@@]1(NC(=O)c1cnco1)[C@H]1CCC[C@H]1S2

{"conformer": "1", "shape": "H23-N1-C2-C3 -175°; N1-C2-C3-C4 55°; S7-C8-N9-C10 64°; C8-N9-C10-O11 -6°; N9-C10-C12-C13 179°; C2 on C3 axial; S22 on C3 equatorial; N9 on C8 axial; C17 on C8 equatorial", "energy_above_the_lowest_kj_per_mol": 0.00}
{"conformer": "2", "shape": "H23-N1-C2-C3 -173°; N1-C2-C3-C4 55°; S7-C8-N9-C10 64°; C8-N9-C10-O11 -6°; N9-C10-C12-C13 9°; C2 on C3 axial; S22 on C3 equatorial; N9 on C8 axial; C17 on C8 equatorial", "energy_above_the_lowest_kj_per_mol": 9.82}
{"conformer": "3", "shape": "H23-N1-C2-C3 52°; N1-C2-C3-C4 57°; S7-C8-N9-C10 67°; C8-N9-C10-O11 -13°; N9-C10-C12-C13 -13°; C2 on C3 axial; S22 on C3 equatorial; N9 on C8 axial; C17 on C8 equatorial", "energy_above_the_lowest_kj_per_mol": 13.19}
{"conformer": "4", "shape": "H23-N1-C2-C3 176°; N1-C2-C3-C4 -58°; S7-C8-N9-C10 64°; C8-N9-C10-O11 -6°; N9-C10-C12-C13 179°; C2 on C3 axial; S22 on C3 equatorial; N9 on C8 axial; C17 on C8 equatorial", "energy_above_the_lowest_kj_per_mol": 16.36}
{"conformer": "5", "shape": "H23-N1-C2-C3 -179°; N1-C2-C3-C4 140°; S7-C8-N9-C10 64°; C8-N9-C10-O11 -8°; N9-C10-C12-C13 180°; C2 on C3 axial; S22 on C3 equatorial; N9 on C8 axial; C17 on C8 equatorial", "energy_above_the_lowest_kj_per_mol": 17.56}